Effects of one substituent (calculated, gas phase, 298.15 K, ±0.5 kcal/mol)

**Bond dissociation enthalpy**

substituent      molecule              product                       bond dissociation enthalpy (kcal/mol)
fluoro           Cc1cncc(F)c1          Cc1[c]ncc(F)c1 + [H]          108.0
cyclopropyl      Cc1cncc(C2CC2)c1      Cc1[c]ncc(C2CC2)c1 + [H]      107.1
methoxy          COc1cncc(C)c1         COc1cn[c]c(C)c1 + [H]         107.5
ethyl            CCc1cncc(C)c1         CCc1cn[c]c(C)c1 + [H]         107.0
hydroxymethyl    Cc1cncc(CO)c1         Cc1[c]ncc(CO)c1 + [H]         106.8
vinyl            C=Cc1cncc(C)c1        C=Cc1cn[c]c(C)c1 + [H]        107.0
trifluoromethyl  Cc1cncc(C(F)(F)F)c1   Cc1[c]ncc(C(F)(F)F)c1 + [H]   107.1
chloro           Cc1cncc(Cl)c1         Cc1[c]ncc(Cl)c1 + [H]         107.7
carbamoyl        Cc1cncc(C(N)=O)c1     Cc1[c]ncc(C(N)=O)c1 + [H]     107.2
acetoxy          CC(=O)Oc1cncc(C)c1    CC(=O)Oc1cn[c]c(C)c1 + [H]    107.7
tert-butyl       Cc1cncc(C(C)(C)C)c1   Cc1[c]ncc(C(C)(C)C)c1 + [H]   106.7
isopropyl        Cc1cncc(C(C)C)c1      Cc1[c]ncc(C(C)C)c1 + [H]      106.8
carboxy          Cc1cncc(C(=O)O)c1     Cc1[c]ncc(C(=O)O)c1 + [H]     107.0
phenyl           Cc1cncc(-c2ccccc2)c1  Cc1[c]ncc(-c2ccccc2)c1 + [H]  107.1
aminomethyl      Cc1cncc(CN)c1         Cc1[c]ncc(CN)c1 + [H]         106.8
formyl           Cc1cncc(C=O)c1        Cc1[c]ncc(C=O)c1 + [H]        107.0
methylthio       CSc1cncc(C)c1         CSc1cn[c]c(C)c1 + [H]         107.2
acetamido        CC(=O)Nc1cncc(C)c1    CC(=O)Nc1cn[c]c(C)c1 + [H]    108.1
methoxycarbonyl  COC(=O)c1cncc(C)c1    COC(=O)c1cn[c]c(C)c1 + [H]    107.0
dimethylamino    Cc1cncc(N(C)C)c1      Cc1[c]ncc(N(C)C)c1 + [H]      107.8

substituent                molecule                         product                                bond dissociation enthalpy (kcal/mol)
H                          COCCCC(=O)O                      COCCC[C]=O + [OH]                      109.2
2-hydroxyethyl             COCCC(CCO)C(=O)O                 COCCC([C]=O)CCO + [OH]                 109.7
dihydroxyboryl             COCCC(B(O)O)C(=O)O               COCCC([C]=O)B(O)O + [OH]               109.9
hydroxymethyl              COCCC(CO)C(=O)O                  COCCC([C]=O)CO + [OH]                  108.7
trifluoromethyl            COCCC(C(=O)O)C(F)(F)F            COCCC([C]=O)C(F)(F)F + [OH]            108.8
4-(trifluoromethyl)phenyl  COCCC(C(=O)O)c1ccc(C(F)(F)F)cc1  COCCC([C]=O)c1ccc(C(F)(F)F)cc1 + [OH]  109.6

**Proton affinity**

substituent                molecule                     product                          proton affinity (kcal/mol)
4-(trifluoromethyl)phenyl  O=C(CCO)Cc1ccc(C(F)(F)F)cc1  OCCC(=[OH+])Cc1ccc(C(F)(F)F)cc1  205.7
acetyl                     CC(=O)CC(=O)CCO              CC(=O)CC(=[OH+])CCO              210.4
methyl                     CCC(=O)CCO                   CCC(=[OH+])CCO                   206.6
isopropenyl                C=C(C)CC(=O)CCO              C=C(C)CC(=[OH+])CCO              208.5
cyano                      N#CCC(=O)CCO                 N#CCC(=[OH+])CCO                 194.6
phenyl                     O=C(CCO)Cc1ccccc1            OCCC(=[OH+])Cc1ccccc1            210.2
hydroxymethyl              O=C(CCO)CCO                  OCCC(=[OH+])CCO                  210.3
2-furyl                    O=C(CCO)Cc1ccco1             OCCC(=[OH+])Cc1ccco1             207.7
4-cyanophenyl              N#Cc1ccc(CC(=O)CCO)cc1       N#Cc1ccc(CC(=[OH+])CCO)cc1       203.8
propynyl                   CC#CCC(=O)CCO                CC#CCC(=[OH+])CCO                206.4
benzyl                     O=C(CCO)CCc1ccccc1           OCCC(=[OH+])CCc1ccccc1           210.7
4-pyridyl                  O=C(CCO)Cc1ccncc1            OCCC(=[OH+])Cc1ccncc1            205.3
formyl                     O=CCC(=O)CCO                 O=CCC(=[OH+])CCO                 204.6
dimethylphosphino          CP(C)CC(=O)CCO               CP(C)CC(=[OH+])CCO               212.2
isopropyl                  CC(C)CC(=O)CCO               CC(C)CC(=[OH+])CCO               209.2
fluoromethyl               O=C(CCO)CCF                  OCCC(=[OH+])CCF                  204.9
trimethylsilyl             C[Si](C)(C)CC(=O)CCO         C[Si](C)(C)CC(=[OH+])CCO         216.9
cyclobutyl                 O=C(CCO)CC1CCC1              OCCC(=[OH+])CC1CCC1              209.8
mercapto                   O=C(CS)CCO                   OCCC(=[OH+])CS                   206.0
silyl                      O=C(C[SiH3])CCO              OCCC(=[OH+])C[SiH3]              210.5